Geometry of CCc1cc(Cl)c2c(CCN[C@@H]3C[C@H](Cl)CS3)nnnc2c1, C15H18Cl2N4S, calculated (gas phase, Å, at the energy minimum):

40
CCc1cc(Cl)c2c(CCN[C@@H]3C[C@H](Cl)CS3)nnnc2c1 C15H18Cl2N4S
H -3.1362 -4.3197 2.0033
C 1.4087 2.3109 -1.3460
C -4.9508 -3.1703 1.9096
S -3.5166 -3.5126 -0.2581
N 2.4383 -0.5968 0.6688
H -4.4704 -5.1721 1.1992
H -0.9608 0.5901 -2.3629
H -5.9016 -3.2076 1.3828
H 2.6455 3.9536 -1.8341
C 3.7431 2.5062 -0.6639
H 6.4679 1.7548 -0.5048
C -3.9984 -4.2048 1.3481
H -1.5980 1.3161 -0.9069
C -4.2739 -1.8270 1.7323
N -2.6428 -0.8788 0.1847
C 6.2107 2.7040 -0.0364
H -1.7122 -1.6667 -1.5535
H -3.0049 -0.4922 -1.8124
C 0.1678 0.1658 -0.6203
H 4.7823 4.3001 -0.2361
H -4.9321 -0.9955 1.9747
N 0.2469 -0.9539 0.0653
H 7.0718 3.3634 -0.1215
C 3.6496 1.3022 -0.0152
H 4.4771 0.8606 0.5190
C -1.1525 0.4040 -1.3056
C 2.5948 2.9998 -1.3258
H -1.8848 -1.2445 0.7512
N 1.3837 -1.3187 0.7193
C -2.1507 -0.7350 -1.1771
H -3.4119 -1.7816 2.4012
Cl -5.3226 -3.4914 3.6309
C 4.9999 3.3358 -0.7019
H 5.2260 3.5557 -1.7479
C 1.2877 1.0525 -0.6941
H -4.5618 -1.3471 -0.3667
C 2.4352 0.5868 -0.0258
H 6.0339 2.5221 1.0227
C -3.7846 -1.7357 0.2903
Cl 0.0966 3.0677 -2.1864

Rotational constants (GHz): 0.501, 0.079, 0.073